**Vibrations of C=C[C@H]1NCC[C@H](C(C)=O)C[C@@H]2CSC[C@H](O)[C@H]21, C14H23NO2S, calculated (gas phase, harmonic)**

Harmonic vibrations (cm^-1): 40, 50, 60, 89, 108, 116, 121, 164, 172, 185, 226, 236, 253, 270, 281, 297, 345, 358, 384, 395, 404, 417, 440, 443, 487, 519, 532, 544, 581, 617, 627, 702, 745, 769, 802, 823, 831, 847, 864, 904, 919, 935, 953, 958, 984, 991, 1010, 1029, 1037, 1042, 1052, 1072, 1082, 1092, 1101, 1117, 1141, 1147, 1158, 1179, 1192, 1213, 1223, 1242, 1258, 1268, 1277, 1288, 1297, 1309, 1312, 1319, 1328, 1340, 1344, 1360, 1384, 1388, 1391, 1398, 1408, 1423, 1427, 1454, 1468, 1475, 1482, 1486, 1498, 1503, 1508, 1518, 1683, 1766, 2966, 2991, 3007, 3014, 3023, 3028, 3047, 3049, 3050, 3061, 3061, 3066, 3072, 3092, 3096, 3120, 3128, 3144, 3150, 3153, 3237, 3551, 3804
Zero-point energy: 224.7 kcal/mol
Entropy at 298.15 K (vibrations below 60 cm^-1 counted as 60): 568.8 J/(mol K)
Rotational constants (GHz): 0.482, 0.300, 0.198